Bonds broken and formed (calculated, gas phase, 298.15 K, bond dissociation enthalpies in kcal/mol, ±0.6 kcal/mol)

O=C(O)CC=C=CCC(=O)O + BrBr → O=C(O)CC=C=CBr + O=C(O)CBr; broken C-C in O=C(O)CC=C=CCC(=O)O 74.7, Br-Br in BrBr 46.0; formed C-Br in O=C(O)CC=C=CBr 56.8, C-Br in O=C(O)CBr 62.0; ΔH 120.7 - 118.8 = 1.9 kcal/mol